Relaxed molecules, calculated positions (Å). Atoms in the order of the SMILES, hydrogens last

**C#CC/C=C/C(=C)OC(C)=O**

atom x y z
C1 3.649 2.159 -1.388
C2 2.591 1.740 -1.783
C3 1.306 1.223 -2.245
C4 0.521 0.474 -1.203
C5 0.917 0.280 0.057
C6 0.150 -0.445 1.059
C7 0.561 -0.622 2.317
O8 -1.025 -0.986 0.550
C9 -2.180 -0.982 1.275
C10 -3.276 -1.602 0.462
O11 -2.293 -0.539 2.382
H12 4.583 2.532 -1.048
H13 1.476 0.567 -3.102
H14 0.703 2.053 -2.619
H15 -0.428 0.073 -1.532
H16 1.869 0.672 0.391
H17 -0.019 -1.155 3.048
H18 1.508 -0.193 2.610
H19 -3.460 -0.994 -0.422
H20 -4.176 -1.664 1.063
H21 -2.974 -2.591 0.129

**C=CCCCN=[N+]=[N-]**

atom x y z
C1 -0.418 -1.577 1.707
C2 0.705 -1.074 1.199
C3 0.982 -0.927 -0.264
C4 1.124 0.536 -0.687
C5 -0.152 1.331 -0.499
N6 -1.191 0.752 -1.379
N7 -2.310 1.237 -1.219
N8 -3.381 1.611 -1.155
H9 -0.570 -1.656 2.775
H10 -1.212 -1.931 1.063
H11 1.479 -0.724 1.876
H12 1.907 -1.450 -0.514
H13 0.180 -1.392 -0.838
H14 1.911 1.017 -0.102
H15 1.422 0.588 -1.735
H16 0.007 2.378 -0.767
H17 -0.484 1.283 0.539

**C[S@](=O)C(C)(O)O**

atom x y z
C1 0.596 1.738 -0.593
S2 -0.673 1.089 0.492
O3 -0.177 1.317 1.890
C4 -0.290 -0.737 0.332
C5 -0.336 -1.252 -1.076
O6 0.961 -0.904 0.889
O7 -1.299 -1.362 1.066
H8 0.641 2.807 -0.400
H9 0.308 1.562 -1.628
H10 1.545 1.265 -0.356
H11 -0.234 -2.335 -1.042
H12 -1.291 -1.006 -1.536
H13 0.481 -0.840 -1.660
H14 1.002 -0.288 1.645
H15 -1.238 -1.052 1.977

**CC(C)c1ccc(N(C)C)[nH]1**

atom x y z
C1 0.623 -0.813 -3.373
C2 0.869 -1.194 -1.921
C3 2.370 -1.267 -1.637
C4 0.181 -0.238 -0.996
C5 -0.517 0.918 -1.232
C6 -0.949 1.442 0.026
C7 -0.490 0.585 0.995
N8 -0.574 0.599 2.397
C9 -0.955 1.900 2.913
C10 -1.451 -0.442 2.926
N11 0.185 -0.432 0.369
H12 -0.442 -0.785 -3.601
H13 1.099 -1.531 -4.040
H14 1.043 0.171 -3.584
H15 0.445 -2.192 -1.756
H16 2.850 -1.992 -2.293
H17 2.829 -0.292 -1.804
H18 2.577 -1.561 -0.607
H19 -0.714 1.343 -2.201
H20 -1.527 2.334 0.190
H21 -0.901 1.877 4.000
H22 -0.270 2.656 2.540
H23 -1.979 2.180 2.627
H24 -2.503 -0.255 2.673
H25 -1.169 -1.411 2.522
H26 -1.350 -0.477 4.010
H27 0.722 -1.123 0.858

**ClC1=CCC[C@H]1c1ccccc1**

atom x y z
Cl1 -1.763 2.388 0.455
C2 -0.126 1.890 0.637
C3 0.740 2.392 1.516
C4 2.101 1.784 1.318
C5 1.811 0.567 0.420
C6 0.476 0.870 -0.297
C7 -0.373 -0.349 -0.543
C8 -0.571 -0.828 -1.835
C9 -1.337 -1.968 -2.063
C10 -1.918 -2.639 -0.995
C11 -1.730 -2.165 0.301
C12 -0.963 -1.030 0.523
H13 0.514 3.173 2.227
H14 2.763 2.501 0.824
H15 2.579 1.501 2.256
H16 2.612 0.349 -0.282
H17 1.667 -0.315 1.045
H18 0.660 1.357 -1.261
H19 -0.127 -0.302 -2.671
H20 -1.482 -2.325 -3.072
H21 -2.519 -3.520 -1.168
H22 -2.186 -2.678 1.136
H23 -0.828 -0.658 1.531

**CC(=O)Nc1ccc(Cc2ccccc2)[nH]1**

atom x y z
C1 2.371 -3.513 2.088
C2 1.439 -2.599 1.336
O3 0.593 -1.927 1.910
N4 1.613 -2.570 -0.012
C5 0.886 -1.785 -0.913
C6 1.019 -1.684 -2.276
C7 0.041 -0.738 -2.699
C8 -0.644 -0.310 -1.589
C9 -1.763 0.665 -1.434
C10 -1.458 1.751 -0.428
C11 -0.370 2.604 -0.624
C12 -0.073 3.595 0.302
C13 -0.856 3.743 1.445
C14 -1.936 2.894 1.651
C15 -2.233 1.904 0.717
N16 -0.117 -0.962 -0.501
H17 2.976 -4.140 1.438
H18 3.027 -2.903 2.707
H19 1.779 -4.139 2.750
H20 2.326 -3.151 -0.413
H21 1.729 -2.214 -2.888
H22 -0.143 -0.412 -3.709
H23 -1.955 1.107 -2.414
H24 -2.680 0.152 -1.134
H25 0.248 2.479 -1.504
H26 0.770 4.250 0.136
H27 -0.621 4.510 2.168
H28 -2.546 2.998 2.537
H29 -3.075 1.244 0.881
H30 -0.353 -0.854 0.473

**C=CCC(=C)/C=C/CCO**

atom x y z
C1 1.881 -0.104 2.047
C2 0.946 0.839 1.938
C3 0.852 1.827 0.810
C4 -0.493 1.781 0.127
C5 -1.409 2.737 0.345
C6 -0.813 0.656 -0.750
C7 0.032 -0.316 -1.120
C8 -0.358 -1.481 -1.972
C9 -0.332 -2.771 -1.159
O10 -1.261 -2.745 -0.091
H11 2.652 -0.219 1.296
H12 1.903 -0.780 2.890
H13 0.185 0.927 2.705
H14 1.655 1.640 0.093
H15 0.999 2.833 1.204
H16 -1.200 3.582 0.986
H17 -2.385 2.689 -0.118
H18 -1.830 0.631 -1.133
H19 1.049 -0.314 -0.743
H20 0.333 -1.587 -2.811
H21 -1.361 -1.333 -2.375
H22 -0.613 -3.616 -1.782
H23 0.682 -2.949 -0.784
H24 -1.112 -1.930 0.398

**C=CC[C@H](C=C)S/C=C/NC(C)=O**

atom x y z
C1 1.691 3.146 -3.700
C2 0.896 2.085 -3.571
C3 1.305 0.798 -2.925
C4 0.410 0.443 -1.734
C5 0.477 1.452 -0.641
C6 -0.592 1.967 -0.035
S7 0.989 -1.189 -1.127
C8 -0.268 -1.585 0.020
C9 -0.011 -1.634 1.333
N10 -0.939 -2.039 2.283
C11 -0.660 -2.052 3.630
C12 -1.771 -2.580 4.502
O13 0.410 -1.692 4.073
H14 2.708 3.131 -3.329
H15 1.347 4.052 -4.175
H16 -0.121 2.135 -3.947
H17 2.342 0.868 -2.587
H18 1.254 -0.019 -3.648
H19 -0.622 0.319 -2.069
H20 1.474 1.741 -0.326
H21 -0.496 2.685 0.766
H22 -1.593 1.682 -0.333
H23 -1.247 -1.841 -0.370
H24 0.950 -1.369 1.745
H25 -1.848 -2.340 1.977
H26 -2.749 -2.508 4.030
H27 -1.567 -3.625 4.725
H28 -1.772 -2.027 5.436